# Computed deprotonation enthalpies (gas phase, 298.15 K, from a machine-learned potential, ±0.5 kcal/mol)

## FC(F)(F)NC(=S)NC(F)(F)F

| ion formed | atom | deprotonation enthalpy (kcal/mol) |
| --- | --- | --- |
| FC(F)(F)[N-]C(=S)NC(F)(F)F | N | 316.6 |

## CNC1CC(O)CC1Cl

| ion formed | atom | deprotonation enthalpy (kcal/mol) |
| --- | --- | --- |
| CNC1CC([O-])CC1Cl | O | 363.6 |
| C[N-]C1CC(O)CC1Cl | N | 378.1 |

## O=C(O)C(CC1CC1)c1ccc([N+](=O)[O-])cc1

| ion formed | atom | deprotonation enthalpy (kcal/mol) |
| --- | --- | --- |
| O=C([O-])C(CC1CC1)c1ccc([N+](=O)[O-])cc1 | O | 331.0 |
| O=C(O)[C-](CC1CC1)c1ccc([N+](=O)[O-])cc1 | C | 334.7 |